## Torsional profiles, computed (gas phase, the rest relaxed at each angle, atoms numbered as in the SMILES, hydrogens last, ±0.4 kJ/mol)

### C#C/C=C/OC

C3-C4-O5-C6 angle (degrees): energy (kJ/mol)
-150: 9.9
-120: 17.0
-90: 25.3
-60: 23.9
-30: 8.5
0: 0.0
30: 8.5
60: 23.9
90: 25.3
120: 17.0
150: 9.9
180: 8.2

### O=[N+]([O-])c1ccc([C@@H]2C=CC2)cc1

C6-C7-C8-C9 angle (degrees): energy (kJ/mol)
-150: 0.0
-120: 1.4
-90: 7.1
-60: 7.5
-30: 4.3
0: 1.8
30: 0.1
60: 1.6
90: 7.5
120: 7.6
150: 4.4
180: 1.7

### CC(=C=O)S(C)(=O)=O

C1-C2-S5-C6 angle (degrees): energy (kJ/mol)
-150: 16.0
-120: 10.8
-90: 1.3
-60: 2.6
-30: 18.1
0: 32.6
30: 18.1
60: 2.6
90: 1.3
120: 10.8
150: 16.0
180: 16.2

### CO/C=C/CC#N

C1-O2-C3-C4 angle (degrees): energy (kJ/mol)
-150: 10.2
-120: 15.4
-90: 22.7
-60: 22.0
-30: 7.7
0: 0.0
30: 7.7
60: 22.0
90: 22.7
120: 15.4
150: 10.2
180: 9.8